Enthalpies of isomers (computed, gas phase, 298.15 K, ±0.3 kcal/mol)

C16H26N2OS2:

isomer,relative enthalpy (kcal/mol)
CCc1c[nH]cc1N(C)[C@@H]1CC[C@]2(CO)SC[C@@H]2[C@H]1SC,0.0
CCc1c[nH]cc1N(C)[C@@H]1CC[C@@]2(CO)SC[C@@H]2[C@@H]1SC,10.9
CCc1c[nH]cc1N(C)[C@@H]1CC[C@@]2(CO)SC[C@H]2[C@H]1SC,0.5
CCc1c[nH]cc1N(C)[C@@H]1CC[C@]2(CO)SC[C@@H]2[C@@H]1SC,5.6

C9H11NO:

isomer,relative enthalpy (kcal/mol)
C=CO[C@@H](/C=C/C#N)C1CC1,0.5
C=CO[C@@H](/C=C\C#N)C1CC1,0.0